## Isomers (calculated, isolated molecules, 298.15 K, from a machine-learned potential, ±0.3 kcal/mol)

### C3H7BF3N

isomer,enthalpy above the lowest of these (kcal/mol)
NCCBC(F)(F)F,10.3
NCBCC(F)(F)F,0.0

### C5H10O2

isomer,enthalpy above the lowest of these (kcal/mol)
CCOCC(C)=O,30.3
CC(C)CC(=O)O,0.0
CC(=O)C[C@@H](C)O,15.6

### C12H17NO

isomer,enthalpy above the lowest of these (kcal/mol)
C[C@@H](c1ccccn1)[C@@H]1CCC[C@H]1O,1.8
C[C@@H](c1ccccn1)[C@H]1CCC[C@@H]1O,1.0
C[C@@H](c1ccccn1)[C@@H]1CCC[C@@H]1O,2.6
C[C@@H](c1ccccn1)[C@H]1CCC[C@H]1O,0.0